Electron affinities of radicals, calculated (isolated molecules, 298.15 K, ±0.02 eV)

radical               anion                  electron affinity (eV)
C=C[CH]C(=O)N(C)CC=O  C=C[CH-]C(=O)N(C)CC=O  1.900
C=CCC(=O)N(C)[CH]C=O  C=CCC(=O)N(C)[CH-]C=O  2.107